# Isomers (calculated, isolated molecules, 298.15 K)

## C6H13F2NO (±0.02 eV)

isomer	relative enthalpy (eV)
CN(C)C[C@H](CO)C(F)F	0.000
COC[C@H](CN)CC(F)F	0.001

## C5H14BNO4 (±0.009 eV)

isomer	relative enthalpy (eV)
CN(C)[C@H](O)[C@H](O)CB(O)O	0.000
CN(C)[C@H](O)[C@@H](O)CB(O)O	0.038

## C8H13NO3 (±0.02 eV)

isomer	relative enthalpy (eV)
NC(=O)[C@H]1CCCC[C@@H]1C(=O)O	0.000
NC(=O)[C@H]1CCC[C@H](C(=O)O)C1	0.048
CC(=O)N[C@H]1CCC[C@@H]1C(=O)O	0.247
CC(=O)O[C@H]1CCC[C@@H]1C(N)=O	0.355
COC(=O)[C@H]1CCC[C@@H]1C(N)=O	0.609
CC[C@H]1COC(=O)[C@H]1NC(C)=O	0.744
CC(=O)[C@H]1CCCC[C@@H]1[N+](=O)[O-]	3.746
O=[N+]([O-])O[C@H]1CCC[C@@H]1C1CC1	6.158

## C7H13NO2 (±0.009 eV)

isomer	relative enthalpy (eV)
N[C@H]1CCCC[C@@H]1C(=O)O	0.000
N[C@H]1CCCC[C@H]1C(=O)O	0.003